**Bonds broken and formed, computed (isolated molecules, 298.15 K, bond dissociation enthalpies in kcal/mol, from a machine-learned potential, ±0.7 kcal/mol)**

NC(=O)c1cccc(NCc2ccccc2)c1 + chloromethane (CCl) -> methane (C) + NC(=O)c1ccc(Cl)c(NCc2ccccc2)c1
Broken: H-C in NC(=O)c1cccc(NCc2ccccc2)c1 113.1, C-Cl in chloromethane (CCl) 83.6
Formed: H-C in methane (C) 104.7, C-Cl in NC(=O)c1ccc(Cl)c(NCc2ccccc2)c1 99.0
ΔH = 196.7 - 203.7 = -7.0 kcal/mol